Relaxed molecules, calculated positions (Å). Atoms in no particular order

C1: at (-0.261, -0.837, -1.030)
H2: at (-0.735, -2.782, -1.125)
O3: at (-0.089, -0.754, -2.228)
H4: at (0.703, 0.007, 0.677)
C5: at (-0.727, -2.314, 0.898)
C6: at (0.833, 3.582, 0.855)
C7: at (-0.022, 0.312, -0.080)
H8: at (-1.009, -1.464, 1.504)
H9: at (0.976, 4.394, 1.524)
H10: at (1.408, 1.309, -1.340)
Br11: at (1.051, -2.855, 1.610)
C12: at (0.476, 1.545, -0.827)
C13: at (0.678, 2.669, 0.084)
N14: at (-0.728, -2.011, -0.475)
H15: at (-0.950, 0.543, 0.447)
H16: at (-1.364, -3.163, 1.105)
H17: at (-0.240, 1.818, -1.601)

Bonds of each atom but hydrogen, with their lengths:
C1: O3 1.213, C7 1.510, N14 1.380
O3: C1 1.213
C5: H8 1.081, Br11 1.990, N14 1.406, H16 1.081
C6: H9 1.062, C13 1.205
C7: C1 1.510, H4 1.092, C12 1.525, H15 1.092
Br11: C5 1.990
C12: C7 1.525, H10 1.090, C13 1.461, H17 1.089
C13: C6 1.205, C12 1.461
N14: C1 1.380, H2 1.008, C5 1.406

Double bond: C1=O3
Triple bond: C6#C13

SMILES: C#CCCC(=O)NCBr

Atoms in the order of the SMILES: C6, C13, C12, C7, C1, O3, N14, C5, Br11

---

H1: at (2.531, 0.456, 0.221)
H2: at (-3.260, 1.665, -0.726)
H3: at (1.163, 2.750, 0.539)
H4: at (1.325, -1.126, -1.552)
H5: at (-3.258, 0.044, 1.023)
O6: at (2.439, -1.204, 1.125)
H7: at (0.255, 0.774, 1.511)
C8: at (0.782, 0.706, -0.574)
H9: at (2.084, -3.211, -0.779)
C10: at (-2.192, 1.870, -0.695)
S11: at (1.079, -1.694, 0.745)
H12: at (-1.772, 1.638, -1.676)
C13: at (-0.053, 1.274, 0.583)
C14: at (0.643, -0.802, -0.765)
H15: at (-1.704, -0.327, 1.956)
H16: at (1.615, -3.983, 0.761)
H17: at (0.363, -3.620, -0.456)
C18: at (-2.200, 0.215, 1.162)
H19: at (-2.036, 2.934, -0.528)
O20: at (2.136, 1.086, -0.404)
H21: at (-0.382, -1.076, -1.016)
H22: at (0.451, 1.192, -1.493)
C23: at (1.307, -3.295, -0.022)
C24: at (-1.531, 1.074, 0.389)
O25: at (0.212, 2.661, 0.672)

Bonds of each atom but hydrogen, with their lengths:
O6: S11 1.495
C8: C13 1.536, C14 1.526, O20 1.417, H22 1.091
C10: H2 1.088, H12 1.092, H19 1.088, C24 1.499
S11: O6 1.495, C14 1.807, C23 1.790
C13: H7 1.098, C8 1.536, C24 1.504, O25 1.415
C14: H4 1.091, C8 1.526, S11 1.807, H21 1.090
C18: H5 1.081, H15 1.082, C24 1.335
O20: H1 0.971, C8 1.417
C23: H9 1.088, S11 1.790, H16 1.087, H17 1.089
C24: C10 1.499, C13 1.504, C18 1.335
O25: H3 0.964, C13 1.415

Double bonds: O6=S11, C18=C24

SMILES: C=C(C)[C@H](O)[C@@H](O)C[S@@](C)=O

Atoms in the order of the SMILES: C18, C24, C10, C13, O25, C8, O20, C14, S11, C23, O6

---

O1: at (3.371, 0.763, 0.676)
H2: at (-1.866, 0.577, -1.836)
H3: at (0.359, -2.321, -1.561)
H4: at (-3.702, -0.762, 0.090)
H5: at (0.972, 0.093, 2.799)
H6: at (1.839, 1.636, 2.866)
C7: at (-1.617, -0.420, -1.448)
H8: at (-2.366, -1.113, -1.848)
H9: at (1.297, 1.222, -1.591)
H10: at (-2.912, -0.105, 1.542)
H11: at (-3.218, 0.948, 0.140)
Si12: at (0.121, -0.926, -1.975)
C13: at (2.246, 0.539, 1.093)
O14: at (-1.666, -0.414, -0.023)
H15: at (2.384, -0.128, -1.387)
C16: at (1.910, 0.592, 2.564)
C17: at (-2.947, -0.062, 0.457)
H18: at (2.720, 0.135, 3.125)
H19: at (0.208, -0.811, -3.445)
N20: at (1.209, 0.238, 0.273)
H21: at (0.287, 0.105, 0.656)
C22: at (1.371, 0.215, -1.169)

Bonds of each atom but hydrogen, with their lengths:
O1: C13 1.221
C7: H2 1.098, H8 1.096, Si12 1.885, O14 1.426
Si12: H3 1.474, C7 1.885, H19 1.477, C22 1.875
C13: O1 1.221, C16 1.510, N20 1.356
O14: C7 1.426, C17 1.413
C16: H5 1.088, H6 1.089, C13 1.510, H18 1.086
C17: H4 1.093, H10 1.086, H11 1.093, O14 1.413
N20: C13 1.356, H21 1.007, C22 1.451
C22: H9 1.094, Si12 1.875, H15 1.091, N20 1.451

Double bond: O1=C13

SMILES: COC[SiH2]CNC(C)=O

Atoms in the order of the SMILES: C17, O14, C7, Si12, C22, N20, C13, C16, O1